# Calculated bond strengths (isolated molecules, 298.15 K, from a machine-learned potential, ±1.9 kJ/mol)

## FPCOC(F)(F)F

bond	radicals formed	bond dissociation enthalpy (kJ/mol)
C-F	FPCO[C](F)F + [F] (fluorine atom)	537
F-P	[F] (fluorine atom) + FC(F)(F)OC[PH]	484
C-O	[O]CPF + F[C](F)F	408
C-H	FP[CH]OC(F)(F)F + [H] (hydrogen atom)	396
C-O	[CH2]PF + [O]C(F)(F)F	379
P-H	F[P]COC(F)(F)F + [H] (hydrogen atom)	331
C-P	F[PH] + [CH2]OC(F)(F)F	290

## C=CCCO[SiH3]

bond	radicals formed	bond dissociation enthalpy (kJ/mol)
O-Si	C=CCC[O] + [SiH3]	469
C-H	[CH]=CCCO[SiH3] + [H] (hydrogen atom)	464
C-H	C=[C]CCO[SiH3] + [H] (hydrogen atom)	452
C-C	[CH]=C (vinyl radical) + [CH2]CO[SiH3]	424
C-O	[CH2]CC=C + [O][SiH3]	405
C-H	C=CC[CH]O[SiH3] + [H] (hydrogen atom)	401
Si-H	C=CCCO[SiH2] + [H] (hydrogen atom)	388
C-H	C=C[CH]CO[SiH3] + [H] (hydrogen atom)	364
C-C	[CH2]C=C (allyl radical) + [CH2]O[SiH3]	305

## CC1CCCCC1=O

bond	radicals formed	bond dissociation enthalpy (kJ/mol)
C-H	[CH2]C1CCCCC1=O + [H] (hydrogen atom)	427
C-H	CC1C[CH]CCC1=O + [H] (hydrogen atom)	416
C-H	CC1[CH]CCCC1=O + [H] (hydrogen atom)	414
C-H	CC1CC[CH]CC1=O + [H] (hydrogen atom)	414
C-H	CC1CCC[CH]C1=O + [H] (hydrogen atom)	385
C-H	C[C]1CCCCC1=O + [H] (hydrogen atom)	368
C-C	[CH3] (methyl radical) + O=C1[CH]CCCC1	342